Calculated heats of reaction (gas phase, 298.15 K, machine-learned potential, ±3 kJ/mol):

reaction                                                             type                                                 heat of reaction (kJ/mol)  Gibbs energy of reaction (kJ/mol)  log10 K
CCCN=CCS + ClCl = CCCN=CC(S)Cl + Cl                                  chlorination of a saturated carbon                   -109.1                     -106.7                             18.7
CCCN=CCS + C = CC=NCCC + CS                                          exchange of groups with methane                      13.9                       5.0                                -0.9
CCCN=CCS + [H][H] = CCCNCCS                                          hydrogenation of the C=N bond                        -82.4                      -46.0                              8.1
CCCN=CCS + ClCl = CCC(Cl)N=CCS + Cl                                  chlorination of a saturated carbon                   -137.6                     -134.2                             23.5
CCCN=CCS(C)(=O)=O + ClCl = CS(=O)(=O)CC=NCCCCl + Cl                  chlorination of a saturated carbon                   -116.7                     -114.9                             20.1
CCCN=CCS(C)(=O)=O + [H][H] = CCCNCCS(C)(=O)=O                        hydrogenation of the C=N bond                        -83.7                      -48.2                              8.4
CCCN=CCS(C)(=O)=O + C = CCC + CN=CCS(C)(=O)=O                        exchange of groups with methane                      20.5                       11.2                               -2.0
CCCN=CCS(C)(=O)=O + C = CC=NCCC + CS(C)(=O)=O                        exchange of groups with methane                      11.7                       2.1                                -0.4
CCCN=CCSC + C = CC + CCN=CCSC                                        exchange of groups with methane                      11.5                       6.1                                -1.1
CCCN=CCSC + ClCl = CSCC=NCC(C)Cl + Cl                                chlorination of a saturated carbon                   -133.6                     -130.1                             22.8
CCCN=CCSC + OO = CCCN=CCS(C)=O + O                                   oxidation of the sulfur atom with hydrogen peroxide  -214.4                     -210.0                             36.8
CCCN=CCSC + C = CC=NCCC + CSC                                        exchange of groups with methane                      15.8                       6.2                                -1.1
CCN=CCC(C)(C)C + C = CC + CN=CCC(C)(C)C                              exchange of groups with methane                      18.4                       14.3                               -2.5
CCN=CCC(C)(C)C + [H][H] = CCNCCC(C)(C)C                              hydrogenation of the C=N bond                        -75.1                      -37.1                              6.5
CCN=CCC(C)(C)C + ClCl = CCN=CC(Cl)C(C)(C)C + Cl                      chlorination of a saturated carbon                   -125.2                     -122.3                             21.4
CCN=CCC(C)(C)C + C = CC(C)(C)C + CC=NCC                              exchange of groups with methane                      6.6                        3.3                                -0.6
CCN=CCCO + [H][H] = CCNCCCO                                          hydrogenation of the C=N bond                        -81.7                      -44.6                              7.8
CCN=CCCO = CCN=CCC=O + [H][H]                                        loss of hydrogen from the alcohol                    87.2                       47.9                               -8.4
CCN=CCCO + C = C=NCC + CCCO                                          exchange of groups with methane                      47.8                       37.3                               -6.5
CCN=CCCO + ClCl = CCN=CC(Cl)CO + Cl                                  chlorination of a saturated carbon                   -121.9                     -119.5                             20.9
CCN=CCCc1ccccc1 + O[N+](=O)[O-] = CCN=CCCc1cccc([N+](=O)[O-])c1 + O  nitration of the aromatic ring with nitric acid      -130.1                     -123.1                             21.6
CCN=CCCc1ccccc1 + ClCl = CCN=CCC(Cl)c1ccccc1 + Cl                    chlorination of a saturated carbon                   -125.4                     -120.5                             21.1
CCN=CCCc1ccccc1 + ClCl = CCN=CCCc1ccccc1Cl + Cl                      chlorination of the aromatic ring                    -126.8                     -121.4                             21.3
CCN=CCCc1ccccc1 + C = CCC=NCC + Cc1ccccc1                            exchange of groups with methane                      12.4                       0.3                                -0.1
CCN=CCNC(C)=O + ClCl = CCN=CCNC(=O)CCl + Cl                          chlorination of a saturated carbon                   -112.0                     -107.3                             18.8
CCN=CCNC(C)=O + C = CC + CN=CCNC(C)=O                                exchange of groups with methane                      18.2                       14.9                               -2.6
CCN=CCNC(C)=O + [H][H] = CCNCCNC(C)=O                                hydrogenation of the C=N bond                        -81.7                      -45.2                              7.9
CCN=CCNC(C)=O + C = CC + CCN=CCNC=O                                  exchange of groups with methane                      36.8                       36.0                               -6.3
CCN=CCOC(C)=O + ClCl = CC(=O)OCC=NC(C)Cl + Cl                        chlorination of a saturated carbon                   -127.9                     -124.5                             21.8
CCN=CCOC(C)=O + O = CC(=O)O + CCN=CCO                                hydrolysis of the C(=O)-O bond                       1.2                        -3.1                               0.6
CCN=CCOC(C)=O + [H][H] = CCNCCOC(C)=O                                hydrogenation of the C=N bond                        -93.2                      -56.6                              9.9
CCN=CCOC(C)=O + C = CC=NCC + COC(C)=O                                exchange of groups with methane                      10.6                       0.9                                -0.2